Bond strengths (calculated, gas phase, 298.15 K, some bonds left out, from a machine-learned potential, ±3 kJ/mol)

C#Cc1cc(C)cnc1OC(F)(F)F:

| bond | radicals formed | bond dissociation enthalpy (kJ/mol) |
| --- | --- | --- |
| C-O | C#Cc1cc(C)cnc1[O] + F[C](F)F | 348.3 |
| C-H | C#Cc1cc([CH2])cnc1OC(F)(F)F + [H] (hydrogen atom) | 379.1 |
| C-C | C#Cc1c[c]cnc1OC(F)(F)F + [CH3] (methyl radical) | 442.2 |
| C-H | C#Cc1cc(C)[c]nc1OC(F)(F)F + [H] (hydrogen atom) | 455.9 |
| C-O | C#Cc1[c]ncc(C)c1 + [O]C(F)(F)F | 457.7 |
| C-H | C#Cc1[c]c(C)cnc1OC(F)(F)F + [H] (hydrogen atom) | 477.0 |
| C-F | C#Cc1cc(C)cnc1O[C](F)F + [F] (fluorine atom) | 529.5 |
| C-H | [C]#Cc1cc(C)cnc1OC(F)(F)F + [H] (hydrogen atom) | 552.0 |
| C-C | [C]#C + Cc1c[c]c(OC(F)(F)F)nc1 | 587.1 |

C#Cc1cc(C)co1:

| bond | radicals formed | bond dissociation enthalpy (kJ/mol) |
| --- | --- | --- |
| C-H | C#Cc1cc([CH2])co1 + [H] (hydrogen atom) | 381.1 |
| C-C | C#Cc1c[c]co1 + [CH3] (methyl radical) | 463.3 |
| C-H | C#Cc1cc(C)[c]o1 + [H] (hydrogen atom) | 501.4 |
| C-H | C#Cc1[c]c(C)co1 + [H] (hydrogen atom) | 502.8 |
| C-H | [C]#Cc1cc(C)co1 + [H] (hydrogen atom) | 520.9 |
| C-C | [C]#C + Cc1c[c]oc1 | 612.4 |

C#Cc1cc(C=NOC(O)c2ccccc2)ns1:

| bond | radicals formed | bond dissociation enthalpy (kJ/mol) |
| --- | --- | --- |
| N-O | C#Cc1cc(C=[N])ns1 + [O]C(O)c1ccccc1 | 235.3 |
| C-O | C#Cc1cc(C=N[O])ns1 + O[CH]c1ccccc1 | 238.8 |
| C-H | C#Cc1cc(C=NO[C](O)c2ccccc2)ns1 + [H] (hydrogen atom) | 363.9 |
| C-O | C#Cc1cc(C=NO[CH]c2ccccc2)ns1 + [OH] (hydroxyl radical) | 367.1 |
| C-C | C#Cc1cc(C=NO[CH]O)ns1 + [c]1ccccc1 (phenyl radical) | 425.9 |
| O-H | C#Cc1cc(C=NOC([O])c2ccccc2)ns1 + [H] (hydrogen atom) | 450.3 |
| C-H | C#Cc1cc([C]=NOC(O)c2ccccc2)ns1 + [H] (hydrogen atom) | 451.1 |
| C-C | C#Cc1c[c]ns1 + [CH]=NOC(O)c1ccccc1 | 469.5 |
| C-H | C#Cc1cc(C=NOC(O)c2cc[c]cc2)ns1 + [H] (hydrogen atom) | 471.9 |
| C-H | C#Cc1cc(C=NOC(O)c2c[c]ccc2)ns1 + [H] (hydrogen atom) | 473.0 |
| C-H | C#Cc1cc(C=NOC(O)c2[c]cccc2)ns1 + [H] (hydrogen atom) | 473.8 |
| C-H | C#Cc1[c]c(C=NOC(O)c2ccccc2)ns1 + [H] (hydrogen atom) | 494.4 |
| C-H | [C]#Cc1cc(C=NOC(O)c2ccccc2)ns1 + [H] (hydrogen atom) | 551.2 |
| C-C | [C]#C + OC(ON=Cc1c[c]sn1)c1ccccc1 | 598.3 |

C#Cc1cc(C=O)c(CCC(C)c2ncns2)c2c[nH]nc12:

| bond | radicals formed | bond dissociation enthalpy (kJ/mol) |
| --- | --- | --- |
| C-C | C#Cc1cc(C=O)c([CH2])c2c[nH]nc12 + [CH2]C(C)c1ncns1 | 316.6 |
| C-C | C#Cc1cc(C=O)c(CC[CH]c2ncns2)c2c[nH]nc12 + [CH3] (methyl radical) | 323.1 |
| C-C | C#Cc1cc(C=O)c(C[CH2])c2c[nH]nc12 + C[CH]c1ncns1 | 333.7 |
| C-H | C#Cc1cc(C=O)c(CC[C](C)c2ncns2)c2c[nH]nc12 + [H] (hydrogen atom) | 352.3 |
| C-H | C#Cc1cc(C=O)c([CH]CC(C)c2ncns2)c2c[nH]nc12 + [H] (hydrogen atom) | 373.4 |
| C-H | C#Cc1cc([C]=O)c(CCC(C)c2ncns2)c2c[nH]nc12 + [H] (hydrogen atom) | 378.0 |
| N-H | C#Cc1cc(C=O)c(CCC(C)c2ncns2)c2c1=N[N]C=2 + [H] (hydrogen atom) | 403.3 |
| C-C | C#Cc1c[c]c(CCC(C)c2ncns2)c2c[nH]nc12 + [CH]=O (formyl radical) | 415.9 |
| C-H | C#Cc1cc(C=O)c(C[CH]C(C)c2ncns2)c2c[nH]nc12 + [H] (hydrogen atom) | 418.8 |
| C-H | C#Cc1cc(C=O)c(CCC([CH2])c2ncns2)c2c[nH]nc12 + [H] (hydrogen atom) | 429.9 |
| C-C | C#Cc1cc(C=O)[c]c2c[nH]nc12 + [CH2]CC(C)c1ncns1 | 443.7 |
| C-C | C#Cc1cc(C=O)c(CC[CH]C)c2c[nH]nc12 + [c]1ncns1 | 447.9 |
| C-H | C#Cc1cc(C=O)c(CCC(C)c2n[c]ns2)c2c[nH]nc12 + [H] (hydrogen atom) | 472.8 |
| C-H | C#Cc1[c]c(C=O)c(CCC(C)c2ncns2)c2c[nH]nc12 + [H] (hydrogen atom) | 477.9 |
| C-H | C#Cc1cc(C=O)c(CCC(C)c2ncns2)c2[c][nH]nc12 + [H] (hydrogen atom) | 503.5 |
| C-H | [C]#Cc1cc(C=O)c(CCC(C)c2ncns2)c2c[nH]nc12 + [H] (hydrogen atom) | 541.4 |
| C-C | [C]#C + CC(CCc1c(C=O)c[c]c2n[nH]cc12)c1ncns1 | 590.7 |

C#Cc1cc(CC(Br)C2(O)CCNCN2)cc(C(F)F)c1C:

| bond | radicals formed | bond dissociation enthalpy (kJ/mol) |
| --- | --- | --- |
| C-Br | C#Cc1cc(C[CH]C2(O)CCNCN2)cc(C(F)F)c1C + [Br] (bromine atom) | 302.3 |
| C-C | C#Cc1cc([CH2])cc(C(F)F)c1C + OC1([CH]Br)CCNCN1 | 332.0 |
| C-C | C#Cc1cc(C[CH]Br)cc(C(F)F)c1C + O[C]1CCNCN1 | 361.0 |
| C-H | C#Cc1cc([CH]C(Br)C2(O)CCNCN2)cc(C(F)F)c1C + [H] (hydrogen atom) | 368.7 |
| C-H | C#Cc1cc(CC(Br)C2(O)CCNCN2)cc(C(F)F)c1[CH2] + [H] (hydrogen atom) | 378.9 |
| C-H | C#Cc1cc(CC(Br)C2(O)CCN[CH]N2)cc(C(F)F)c1C + [H] (hydrogen atom) | 386.0 |
| C-H | C#Cc1cc(CC(Br)C2(O)C[CH]NCN2)cc(C(F)F)c1C + [H] (hydrogen atom) | 398.9 |
| C-H | C#Cc1cc(CC(Br)C2(O)CCNCN2)cc([C](F)F)c1C + [H] (hydrogen atom) | 406.8 |
| N-H | C#Cc1cc(CC(Br)C2(O)CC[N]CN2)cc(C(F)F)c1C + [H] (hydrogen atom) | 408.3 |
| N-H | C#Cc1cc(CC(Br)C2(O)CCNC[N]2)cc(C(F)F)c1C + [H] (hydrogen atom) | 416.3 |
| C-H | C#Cc1cc(C[C](Br)C2(O)CCNCN2)cc(C(F)F)c1C + [H] (hydrogen atom) | 417.8 |
| C-H | C#Cc1cc(CC(Br)C2(O)[CH]CNCN2)cc(C(F)F)c1C + [H] (hydrogen atom) | 429.2 |
| C-C | C#Cc1c[c]cc(C(F)F)c1C + [CH2]C(Br)C1(O)CCNCN1 | 429.9 |
| C-C | C#Cc1cc(CC(Br)C2(O)CCNCN2)c[c]c1C + F[CH]F | 437.4 |
| C-C | C#Cc1[c]c(C(F)F)cc(CC(Br)C2(O)CCNCN2)c1 + [CH3] (methyl radical) | 444.1 |
| O-H | C#Cc1cc(CC(Br)C2([O])CCNCN2)cc(C(F)F)c1C + [H] (hydrogen atom) | 446.0 |
| C-F | C#Cc1cc(CC(Br)C2(O)CCNCN2)cc([CH]F)c1C + [F] (fluorine atom) | 449.2 |
| C-H | C#Cc1cc(CC(Br)C2(O)CCNCN2)[c]c(C(F)F)c1C + [H] (hydrogen atom) | 471.9 |
| C-H | C#Cc1[c]c(CC(Br)C2(O)CCNCN2)cc(C(F)F)c1C + [H] (hydrogen atom) | 477.9 |
| C-H | [C]#Cc1cc(CC(Br)C2(O)CCNCN2)cc(C(F)F)c1C + [H] (hydrogen atom) | 548.3 |
| C-C | [C]#C + Cc1[c]cc(CC(Br)C2(O)CCNCN2)cc1C(F)F | 584.1 |

C#Cc1cc(CCCc2nccnn2)ccn1:

| bond | radicals formed | bond dissociation enthalpy (kJ/mol) |
| --- | --- | --- |
| C-C | C#Cc1cc([CH2])ccn1 + [CH2]Cc1nccnn1 | 342.5 |
| C-C | C#Cc1cc(C[CH2])ccn1 + [CH2]c1nccnn1 | 348.4 |
| C-H | C#Cc1cc([CH]CCc2nccnn2)ccn1 + [H] (hydrogen atom) | 372.6 |
| C-H | C#Cc1cc(CC[CH]c2nccnn2)ccn1 + [H] (hydrogen atom) | 376.7 |
| C-H | C#Cc1cc(C[CH]Cc2nccnn2)ccn1 + [H] (hydrogen atom) | 416.1 |
| C-H | C#Cc1cc(CCCc2n[c]cnn2)ccn1 + [H] (hydrogen atom) | 440.3 |
| C-C | C#Cc1c[c]ccn1 + [CH2]CCc1nccnn1 | 441.5 |
| C-C | C#Cc1cc(CC[CH2])ccn1 + [c]1nccnn1 | 445.3 |
| C-H | C#Cc1cc(CCCc2nccnn2)c[c]n1 + [H] (hydrogen atom) | 449.5 |
| C-H | C#Cc1cc(CCCc2nc[c]nn2)ccn1 + [H] (hydrogen atom) | 459.3 |
| C-H | C#Cc1cc(CCCc2nccnn2)[c]cn1 + [H] (hydrogen atom) | 474.6 |
| C-H | C#Cc1[c]c(CCCc2nccnn2)ccn1 + [H] (hydrogen atom) | 476.2 |
| C-H | [C]#Cc1cc(CCCc2nccnn2)ccn1 + [H] (hydrogen atom) | 553.7 |
| C-C | [C]#C + [c]1cc(CCCc2nccnn2)ccn1 | 559.7 |

C#Cc1cc(CN)c(O)c(C(N)N(C)c2cccn2C=C)c1:

| bond | radicals formed | bond dissociation enthalpy (kJ/mol) |
| --- | --- | --- |
| C-N | C#Cc1cc([CH]N)c(O)c(CN)c1 + C=Cn1cccc1[N]C | 186.3 |
| C-N | C#Cc1cc(CN)c(O)c(C(N)[N]c2cccn2C=C)c1 + [CH3] (methyl radical) | 254.0 |
| C-N | C#Cc1cc([CH2])c(O)c(C(N)N(C)c2cccn2C=C)c1 + [NH2] (amino radical) | 302.8 |
| C-N | C#Cc1cc([CH]N(C)c2cccn2C=C)c(O)c(CN)c1 + [NH2] (amino radical) | 316.8 |
| C-N | C#Cc1cc(CN)c(O)c(C(N)N(C)C2=CC=C[N]2)c1 + [CH]=C (vinyl radical) | 320.9 |
| C-H | C#Cc1cc(CN)c(O)c([C](N)N(C)c2cccn2C=C)c1 + [H] (hydrogen atom) | 325.8 |
| C-H | C#Cc1cc([CH]N)c(O)c(C(N)N(C)c2cccn2C=C)c1 + [H] (hydrogen atom) | 331.4 |
| O-H | C#Cc1cc(CN)c([O])c(C(N)N(C)c2cccn2C=C)c1 + [H] (hydrogen atom) | 363.1 |
| C-H | C#Cc1cc(CN)c(O)c(C(N)N([CH2])c2cccn2C=C)c1 + [H] (hydrogen atom) | 386.6 |
| C-C | C#Cc1c[c]c(O)c(CN)c1 + C=Cn1cccc1N(C)[CH]N | 408.3 |
| C-C | C#Cc1c[c]c(O)c(C(N)N(C)c2cccn2C=C)c1 + [CH2]N | 408.6 |
| N-H | C#Cc1cc(C[NH])c(O)c(C(N)N(C)c2cccn2C=C)c1 + [H] (hydrogen atom) | 412.5 |
| N-H | C#Cc1cc(CN)c(O)c(C([NH])N(C)c2cccn2C=C)c1 + [H] (hydrogen atom) | 422.5 |
| C-N | C#Cc1cc(CN)c(O)c(C(N)[N]C)c1 + C=Cn1[c]ccc1 | 427.6 |
| C-H | C#Cc1cc(CN)c(O)c(C(N)N(C)c2cccn2[C]=C)c1 + [H] (hydrogen atom) | 459.2 |
| C-H | [CH]=Cn1cccc1N(C)C(N)c1cc(C#C)cc(CN)c1O + [H] (hydrogen atom) | 465.9 |
| C-H | C#Cc1[c]c(CN)c(O)c(C(N)N(C)c2cccn2C=C)c1 + [H] (hydrogen atom) | 474.4 |
| C-H | C#Cc1[c]c(C(N)N(C)c2cccn2C=C)c(O)c(CN)c1 + [H] (hydrogen atom) | 475.5 |
| C-O | C#Cc1cc(CN)[c]c(C(N)N(C)c2cccn2C=C)c1 + [OH] (hydroxyl radical) | 491.7 |
| C-H | C#Cc1cc(CN)c(O)c(C(N)N(C)c2c[c]cn2C=C)c1 + [H] (hydrogen atom) | 497.7 |
| C-H | C#Cc1cc(CN)c(O)c(C(N)N(C)c2[c]ccn2C=C)c1 + [H] (hydrogen atom) | 500.1 |
| C-H | C#Cc1cc(CN)c(O)c(C(N)N(C)c2cc[c]n2C=C)c1 + [H] (hydrogen atom) | 500.5 |
| C-H | [C]#Cc1cc(CN)c(O)c(C(N)N(C)c2cccn2C=C)c1 + [H] (hydrogen atom) | 530.9 |
| C-C | [C]#C + C=Cn1cccc1N(C)C(N)c1c[c]cc(CN)c1O | 584.0 |

C#Cc1cc(CN)cc(SCc2nc[nH]n2)c1N:

| bond | radicals formed | bond dissociation enthalpy (kJ/mol) |
| --- | --- | --- |
| C-S | C#Cc1cc(CN)cc([S])c1N + [CH2]c1nc[nH]n1 | 227.0 |
| C-N | C#Cc1cc([CH2])cc(SCc2nc[nH]n2)c1N + [NH2] (amino radical) | 304.5 |
| C-H | C#Cc1cc([CH]N)cc(SCc2nc[nH]n2)c1N + [H] (hydrogen atom) | 340.1 |
| C-H | C#Cc1cc(CN)cc(S[CH]c2nc[nH]n2)c1N + [H] (hydrogen atom) | 367.5 |
| C-S | C#Cc1cc(CN)c[c]c1N + [S]Cc1nc[nH]n1 | 384.1 |
| N-H | C#Cc1cc(CN)cc(SCc2nc[nH]n2)c1[NH] + [H] (hydrogen atom) | 390.1 |
| C-C | C#Cc1c[c]cc(SCc2nc[nH]n2)c1N + [CH2]N | 403.4 |
| N-H | C#Cc1cc(C[NH])cc(SCc2nc[nH]n2)c1N + [H] (hydrogen atom) | 418.4 |
| N-H | C#Cc1cc(CN)cc(SCC2=N[N]C=N2)c1N + [H] (hydrogen atom) | 440.8 |
| C-C | C#Cc1cc(CN)cc(S[CH2])c1N + [c]1nc[nH]n1 | 444.5 |
| C-N | C#Cc1[c]c(SCc2nc[nH]n2)cc(CN)c1 + [NH2] (amino radical) | 457.8 |
| C-H | C#Cc1[c]c(CN)cc(SCc2nc[nH]n2)c1N + [H] (hydrogen atom) | 466.4 |
| C-H | C#Cc1cc(CN)[c]c(SCc2nc[nH]n2)c1N + [H] (hydrogen atom) | 471.9 |
| C-H | C#Cc1cc(CN)cc(SCc2n[c][nH]n2)c1N + [H] (hydrogen atom) | 494.1 |
| C-H | [C]#Cc1cc(CN)cc(SCc2nc[nH]n2)c1N + [H] (hydrogen atom) | 501.0 |
| C-C | [C]#C + NCc1c[c]c(N)c(SCc2nc[nH]n2)c1 | 587.8 |